Deprotonation enthalpies (computed, gas phase, 298.15 K, machine-learned potential, ±0.5 kcal/mol):

CSc1cocc1S(C)(=O)=O

ion formed: atom | deprotonation enthalpy (kcal/mol)
[CH2-]S(=O)(=O)c1cocc1SC: C | 361.2

CC(C#N)S(C)=O

C[C-](C#N)S(C)=O: C | 349.2
[CH2-]S(=O)C(C)C#N: C | 363.9

CC(=O)c1cccc(NC(=O)CC#N)c1

CC(=O)c1cccc([N-]C(=O)CC#N)c1: N | 331.8
CC(=O)c1cccc(NC(=O)[CH-]C#N)c1: C | 331.8
[CH2-]C(=O)c1cccc(NC(=O)CC#N)c1: C | 357.4

C#Cc1cccc([N+](=O)[O-])c1

[C-]#Cc1cccc([N+](=O)[O-])c1: C | 361.4

C#CC1(F)CCC(Br)S1

[C-]#CC1(F)CCC(Br)S1: C | 363.0

CNc1cc(Cl)c(Cl)c(C#CN)c1OCCNN

CNc1cc(Cl)c(Cl)c(C#C[NH-])c1OCCNN: N | 340.9
C[N-]c1cc(Cl)c(Cl)c(C#CN)c1OCCNN: N | 346.3

COC1CC(C(N)=O)C(=O)O1

COC1C[C-](C(N)=O)C(=O)O1: C | 340.4
COC1CC(C([NH-])=O)C(=O)O1: N | 352.2

O=CCC[N+](=O)[O-]

O=CC[CH-][N+](=O)[O-]: C | 346.7
O=C[CH-]C[N+](=O)[O-]: C | 347.4